Reaction enthalpies from bond strengths (computed, isolated molecules, 298.15 K, bond dissociation enthalpies in kJ/mol, ±1.8 kJ/mol):

CC(=O)CCO + [H][H] -> CCC(C)=O + O: ΔH -83.3 kJ/mol
  broken: C-O in CC(=O)CCO 403.1, H-H in [H][H] 435.4
  formed: C-H in CCC(C)=O 425.4, O-H in O 496.4

CC(=O)CCS + N -> CC(=O)CCN + S: ΔH 20.6 kJ/mol
  broken: C-S in CC(=O)CCS 316.2, N-H in N 448.6
  formed: C-N in CC(=O)CCN 363.7, S-H in S 380.5

CC(=O)CCc1ccccc1 + N -> CN + O=CCCc1ccccc1: ΔH 77.4 kJ/mol
  broken: C-C in CC(=O)CCc1ccccc1 353.9, N-H in N 448.6
  formed: C-N in CN 352.4, C-H in O=CCCc1ccccc1 372.7